Conformers of COC(=O)OC(=O)c1ncc(P(C)C)nn1 (calculated, isolated molecules, atoms numbered as in the SMILES, hydrogens last, ±0.4 kJ/mol)

conformer	shape	energy above the lowest (kJ/mol)
1	C1-O2-C3-O4 0°; O2-C3-O5-C6 -162°; C3-O5-C6-O7 -141°; O5-C6-C8-N9 -156°; C10-C11-P12-C13 170°	0.0
2	C1-O2-C3-O4 0°; O2-C3-O5-C6 -161°; C3-O5-C6-O7 -142°; O5-C6-C8-N9 -156°; C10-C11-P12-C13 -61°	0.3
3	C1-O2-C3-O4 0°; O2-C3-O5-C6 -162°; C3-O5-C6-O7 -142°; O5-C6-C8-N9 -156°; C10-C11-P12-C13 129°	1.2
4	C1-O2-C3-O4 0°; O2-C3-O5-C6 -162°; C3-O5-C6-O7 -143°; O5-C6-C8-N9 -155°; C10-C11-P12-C13 -107°	1.8